Computed positions (Å), relaxed molecules. Atoms in the order of the SMILES, hydrogens last

20
C6H11FO2
O -0.693 -1.196 -1.576
C -0.012 -0.032 -1.121
C -0.427 0.367 0.282
C -0.024 -0.658 1.307
C 0.150 -0.240 2.736
C 1.353 -0.589 1.900
C -0.223 1.071 -2.145
O 0.068 0.655 -3.414
F -1.568 1.447 -2.073
H -1.636 -1.023 -1.497
H 1.048 -0.294 -1.135
H 0.037 1.326 0.529
H -1.507 0.532 0.297
H -0.420 -1.650 1.140
H -0.144 -0.929 3.511
H -0.008 0.802 2.971
H 1.867 -1.514 2.113
H 1.992 0.223 1.583
H 0.361 1.964 -1.932
H -0.218 -0.264 -3.474

SMILES: O[C@H](CC1CC1)[C@@H](O)F

---

25
C7H12O5S
C 0.409 -3.097 1.137
C -0.829 -2.374 0.707
O -1.905 -2.887 0.507
O -0.608 -1.057 0.567
C -1.746 -0.315 0.070
O -2.771 -0.285 0.998
C -1.249 1.088 -0.148
C -0.259 1.184 -1.278
O -0.076 0.291 -2.078
C 0.552 2.451 -1.354
S 1.852 2.542 -0.067
C 2.492 0.874 -0.253
O 1.181 2.600 1.252
H 1.159 -3.018 0.352
H 0.175 -4.140 1.321
H 0.813 -2.632 2.033
H -2.050 -0.797 -0.857
H -3.136 -1.176 1.026
H -2.099 1.736 -0.378
H -0.791 1.478 0.764
H -0.048 3.343 -1.169
H 1.054 2.517 -2.318
H 3.358 0.812 0.401
H 2.784 0.709 -1.289
H 1.733 0.156 0.055

SMILES: CC(=O)O[C@@H](O)CC(=O)C[S@](C)=O